Calculated electron affinities of radicals (isolated molecules, 298.15 K, from a machine-learned potential, ±1.9 kJ/mol)

radical	anion	electron affinity (kJ/mol)
O=C1OC[C]1C1CCC1	O=C1OC[C-]1C1CCC1	175.4
O=C1OC[C]1F	O=C1OC[C-]1F	183.9
O=C1OC[C]1Cc1ccccc1	O=C1OC[C-]1Cc1ccccc1	188.4
O=C1OC[C]1C1CO1	O=C1OC[C-]1C1CO1	215.1
O=C1OC[C]1CF	O=C1OC[C-]1CF	235.1